Computed geometry (isolated molecules, Å, at the energy minimum)

CO[C@@](O)(c1cc[nH]c1)[C@@H]1CCC[C@H](N(C)C)CN1, C14H25N3O2:

Rotational constants (GHz): 0.712, 0.200, 0.192

44
C14H25N3O2
C 0.9607 0.0035 1.2942
N 0.5463 4.6070 0.1305
C 1.6331 -1.9182 -0.2982
C -1.1287 1.4751 1.0898
C -2.3018 2.2592 2.9904
H -0.3113 -2.7139 -0.0205
C 1.1999 -3.1796 -2.9649
H 2.5652 -1.3759 1.5568
N 0.3967 -3.4487 -1.7874
H 0.4911 0.6181 -1.1246
C 1.5586 -1.3897 1.1345
H -2.0376 1.2022 -0.5375
H 0.8802 0.2390 2.3566
H 1.6379 0.7435 0.8574
H -0.7240 -4.9556 -2.6832
H -0.2264 -0.9980 -2.5016
H -2.4565 1.9796 4.0282
H -1.4724 -4.2126 -1.2657
O -1.4744 1.2518 2.4294
H 0.6763 5.4136 -0.4488
O -2.2968 1.5958 0.3116
H 2.0271 4.9925 1.6199
C -0.3933 3.6335 -0.0763
C 0.2683 -2.3170 -0.8595
H -1.4779 -3.3632 -2.8245
H -1.8196 3.2372 2.9445
C -0.5178 -1.1313 -1.4588
N -0.3599 0.1691 -0.8136
C 0.7591 3.1673 1.7999
H 1.0949 2.6922 2.7050
H 2.1665 -2.7715 -2.6775
C -0.8864 -4.0122 -2.1622
H 2.2533 -2.8158 -0.3066
H 0.9839 -2.1021 1.7332
H 0.7284 -2.4865 -3.6773
C 1.2491 4.3359 1.2746
H -1.0771 3.6737 -0.9038
H 1.3743 -4.1179 -3.4902
C -0.2872 2.7164 0.9416
H 2.1254 -1.1822 -0.9423
H -3.2593 2.3045 2.4738
H -1.0812 -0.6186 0.9662
C -0.4058 0.1803 0.6474
H -1.5806 -1.3804 -1.4605

CO[C@@](O)(c1cc[nH]c1)[C@H]1CCC[C@@H](N(C)C)CN1, C14H25N3O2:

Rotational constants (GHz): 0.744, 0.218, 0.200

44
C14H25N3O2
H -5.0706 -0.9950 -2.8285
C 2.3720 1.9427 2.9525
H 2.8324 1.3129 -1.0624
N 2.3276 1.2203 1.6904
H 0.2969 3.2787 1.6949
C 3.6802 0.8085 1.3493
H 0.1735 -0.6345 1.3811
H -1.6589 1.7469 1.4498
H 0.0712 -4.3611 -0.5560
C -2.9857 -0.9634 -2.5144
H -5.3636 -2.0042 -0.5532
O -0.2014 -2.3671 -0.6074
C -0.3910 -3.6335 -1.2170
H 0.6422 -0.8449 -2.5351
C -0.5765 -0.0233 0.8803
H 2.9668 2.8673 2.8774
C -3.1397 -1.8668 -0.4580
H 3.6847 0.1298 0.4995
N 1.1982 0.0656 -0.8791
H 0.0835 -3.6704 -2.1964
C 1.7945 1.3824 -0.7372
H -1.5372 -0.5131 1.0338
H -0.4551 1.2336 2.6010
C 1.7265 2.0474 0.6435
N -4.3018 -1.1888 -2.2167
C -0.6397 1.3622 1.5336
H 4.1122 0.2803 2.1972
C 0.2874 2.4513 0.9829
H 1.6651 -0.5940 -0.2674
C -2.2337 -1.3693 -1.4385
H -1.4524 -3.8635 -1.3265
H -2.6758 -0.5562 -3.4591
H 4.3311 1.6652 1.1103
H -0.1429 2.8656 0.0682
C -0.2402 -0.0213 -0.6070
H 1.3712 2.2066 3.2823
C -4.4075 -1.7425 -0.9689
H -2.8814 -2.2884 0.4979
H 2.3097 2.9841 0.5410
O -0.2348 -1.2509 -2.6511
H -0.7190 0.8215 -1.1133
H 2.8222 1.3084 3.7141
H 1.2993 2.0543 -1.4413
C -0.7395 -1.2831 -1.3465